## Computed heats of reaction (gas phase, 298.15 K, ±3 kJ/mol)

| reaction | type | heat of reaction (kJ/mol) | Gibbs energy of reaction (kJ/mol) | log10 K |
| --- | --- | --- | --- | --- |
| C#CCS(=O)(=O)NCC(N)=O + O = C#CCS(=O)(=O)NCC(=O)O + N | hydrolysis of the C(=O)-N bond | 8 | 9 | -1.7 |